Relaxed molecules: calculated positions (bohr); atoms in the order of the SMILES, hydrogens last

## CC(=O)O/C=C/CC(C)C

atom x y z
C1 6.328 -2.484 -5.813
C2 4.818 -2.954 -3.467
O3 5.343 -4.417 -1.815
O4 2.724 -1.470 -3.454
C5 1.122 -1.689 -1.396
C6 -0.966 -0.301 -1.299
C7 -2.789 -0.415 0.856
C8 -3.124 2.120 2.215
C9 -0.674 2.976 3.459
C10 -5.238 1.924 4.160
H11 6.836 -0.495 -5.921
H12 5.190 -2.928 -7.465
H13 8.015 -3.647 -5.781
H14 1.716 -3.026 0.024
H15 -1.366 0.986 -2.842
H16 -2.164 -1.835 2.221
H17 -4.634 -1.030 0.155
H18 -3.667 3.527 0.801
H19 -0.086 1.611 4.892
H20 0.851 3.145 2.089
H21 -0.920 4.799 4.386
H22 -5.527 3.719 5.127
H23 -7.017 1.373 3.281
H24 -4.769 0.510 5.588

## FC(F)n1cccc1

atom x y z
F1 4.276 0.678 2.449
C2 2.564 -1.153 2.019
F3 3.748 -3.134 0.952
N4 0.708 -0.226 0.314
C5 -0.205 2.214 0.297
C6 -2.267 2.273 -1.262
C7 -2.654 -0.224 -2.191
C8 -0.817 -1.729 -1.169
H9 1.799 -1.760 3.830
H10 0.723 3.676 1.354
H11 -3.358 3.927 -1.712
H12 -4.096 -0.837 -3.485
H13 -0.419 -3.707 -1.394

## O=C(O)C[C@H](Cl)C(F)F

atom x y z
O1 0.139 -4.535 -0.279
C2 1.139 -2.836 -1.407
O3 2.599 -3.191 -3.454
C4 0.998 -0.086 -0.693
C5 -1.355 0.465 0.834
Cl6 -4.086 0.413 -1.133
C7 -1.232 3.013 2.126
F8 0.645 2.939 3.877
F9 -0.632 4.853 0.456
H10 2.649 -4.993 -3.750
H11 2.662 0.327 0.459
H12 1.093 1.092 -2.369
H13 -1.635 -0.981 2.267
H14 -2.989 3.523 3.063

## COCCC(=O)OC(=O)CCF

atom x y z
C1 3.565 4.532 -1.517
O2 2.543 2.823 0.255
C3 1.077 4.073 2.097
C4 -0.026 2.060 3.803
C5 -1.652 0.325 2.242
O6 -3.356 0.996 0.905
O7 -0.989 -2.137 2.564
C8 -1.924 -3.958 0.895
O9 -2.608 -5.926 1.738
C10 -1.791 -3.304 -1.875
C11 -1.367 -5.637 -3.454
F12 1.057 -6.541 -3.032
H13 4.653 3.433 -2.866
H14 4.809 5.901 -0.592
H15 2.069 5.553 -2.508
H16 -0.443 5.148 1.194
H17 2.247 5.381 3.192
H18 1.461 0.993 4.728
H19 -1.222 2.938 5.232
H20 -0.308 -1.915 -2.206
H21 -3.577 -2.422 -2.391
H22 -2.688 -7.127 -2.951
H23 -1.527 -5.192 -5.455

## C#CC[C@H](CSC)OC(C)=O

atom x y z
C1 -4.271 -4.322 -3.561
C2 -3.766 -3.499 -1.501
C3 -3.092 -2.487 0.976
C4 -0.713 -0.864 0.884
C5 0.013 0.033 3.515
S6 2.684 2.137 3.632
C7 5.153 0.009 2.655
O8 -1.279 1.285 -0.652
C9 0.437 1.937 -2.425
C10 -0.356 4.319 -3.727
O11 2.325 0.751 -2.873
H12 -4.726 -5.058 -5.371
H13 -4.649 -1.347 1.710
H14 -2.787 -4.040 2.297
H15 0.825 -1.911 0.010
H16 -1.556 1.092 4.332
H17 0.377 -1.602 4.719
H18 6.926 1.020 2.898
H19 4.941 -0.505 0.678
H20 5.177 -1.665 3.851
H21 0.885 4.675 -5.318
H22 -2.309 4.164 -4.350
H23 -0.240 5.875 -2.386

## O=[N+]([O-])c1ccc([C@H]2N[C@@H]2[N+](=O)[O-])cc1

atom x y z
O1 3.337 -6.677 -5.108
N2 2.512 -6.654 -2.953
O3 2.503 -8.465 -1.520
C4 1.446 -4.269 -2.011
C5 1.411 -2.189 -3.602
C6 0.383 0.048 -2.705
C7 -0.585 0.187 -0.258
C8 -1.657 2.614 0.651
N9 -2.929 2.631 3.108
C10 -0.561 3.927 2.882
N11 -0.620 6.715 2.773
O12 -2.627 7.718 2.214
O13 1.356 7.801 3.226
C14 -0.525 -1.935 1.303
C15 0.499 -4.186 0.430
H16 2.167 -2.347 -5.488
H17 0.327 1.692 -3.916
H18 -2.401 3.874 -0.782
H19 -4.348 3.927 3.083
H20 1.073 3.263 3.900
H21 -1.314 -1.814 3.181
H22 0.557 -5.858 1.592